Heats of reaction (computed, gas phase, 298.15 K, ±0.03 eV)

reaction: type; ΔH (eV)
O=C(NCO)C(CC1CC1)C1CC1 + methane (C) -> ethylcyclopropane (CCC1CC1) + O=C(CC1CC1)NCO: exchange of groups with methane; 0.202
O=C(NCS)C(CO)CO + methane (C) -> ethanol (CCO) + O=C(CCO)NCS: exchange of groups with methane; 0.257
O=C(NCS)C(S)CCc1ccccc1 + methane (C) -> CC(=O)NCS + SCCCc1ccccc1: exchange of groups with methane; 0.194
O=C(NC[N+](=O)[O-])C(Br)CF + 3 hydrogen ([H][H]) -> NCNC(=O)C(Br)CF + 2 water (O): reduction of the nitro group with hydrogen; -4.684